Reaction enthalpies from bond strengths (calculated, gas phase, 298.15 K, bond dissociation enthalpies in kcal/mol, ±0.5 kcal/mol)

CSCSCSC + ammonia (N) → CSCSCN + methanethiol (CS); broken C-S in CSCSCSC 66.0, N-H in ammonia (N) 107.2; formed C-N in CSCSCN 80.5, S-H in methanethiol (CS) 86.1; ΔH 173.2 - 166.6 = 6.6 kcal/mol

CSCSCc1ccc(F)cc1 + ammonia (N) → NCc1ccc(F)cc1 + CSCS; broken C-S in CSCSCc1ccc(F)cc1 64.0, N-H in ammonia (N) 107.2; formed C-N in NCc1ccc(F)cc1 73.3, S-H in CSCS 86.5; ΔH 171.2 - 159.8 = 11.4 kcal/mol

CSCc1ccc(C)cc1 + hydrogen bromide (Br) → Cc1ccc(CBr)cc1 + methanethiol (CS); broken C-S in CSCc1ccc(C)cc1 61.4, Br-H in hydrogen bromide (Br) 87.2; formed C-Br in Cc1ccc(CBr)cc1 58.5, S-H in methanethiol (CS) 86.1; ΔH 148.6 - 144.6 = 4.0 kcal/mol

CSCc1ccc(F)cc1 + hydrogen peroxide (OO) → CSCO + Oc1ccc(F)cc1; broken C-C in CSCc1ccc(F)cc1 96.5, O-O in hydrogen peroxide (OO) 50.1; formed C-O in CSCO 88.1, C-O in Oc1ccc(F)cc1 111.1; ΔH 146.6 - 199.2 = -52.6 kcal/mol